Calculated bonds broken and formed (gas phase, 298.15 K, bond dissociation enthalpies in kJ/mol, ±2 kJ/mol)

N#CCC(O)(O)CCCO + Cl (hydrogen chloride) -> N#CCC(O)(O)CCl + CCO (ethanol): ΔH 43.4 kJ/mol
  broken: C-C in N#CCC(O)(O)CCCO 393.3, Cl-H in Cl (hydrogen chloride) 431.1
  formed: C-Cl in N#CCC(O)(O)CCl 354.7, C-H in CCO (ethanol) 426.3

C=NOC(=O)CSC + ClCl (chlorine) -> C=NOC(=O)CSCCl + Cl (hydrogen chloride): ΔH -113.2 kJ/mol
  broken: C-H in C=NOC(=O)CSC 395.9, Cl-Cl in ClCl (chlorine) 242.0
  formed: C-Cl in C=NOC(=O)CSCCl 320.0, H-Cl in Cl (hydrogen chloride) 431.1

NC(=O)CCCC(F)(F)F + C (methane) -> CCC(F)(F)F + CCC(N)=O: ΔH 11.4 kJ/mol
  broken: C-C in NC(=O)CCCC(F)(F)F 391.3, C-H in C (methane) 438.0
  formed: C-C in CCC(F)(F)F 392.8, C-H in CCC(N)=O 425.1